# Conformers (computed, isolated molecules, atoms numbered as in the SMILES, hydrogens last, ±0.004 eV)

## O=C(CCc1ccccc1)NCc1cccs1

| conformer | shape | energy above the lowest (eV) |
| --- | --- | --- |
| 1 | O1-C2-C3-C4 -71°; C2-C3-C4-C5 -65°; C3-C4-C5-C6 -79°; O1-C2-N11-C12 5°; C2-N11-C12-C13 79° | 0.000 |
| 2 | O1-C2-C3-C4 -53°; C2-C3-C4-C5 -63°; C3-C4-C5-C6 -84°; O1-C2-N11-C12 6°; C2-N11-C12-C13 138° | 0.050 |
| 3 | O1-C2-C3-C4 -71°; C2-C3-C4-C5 -58°; C3-C4-C5-C6 95°; O1-C2-N11-C12 12°; C2-N11-C12-C13 171° | 0.065 |
| 4 | O1-C2-C3-C4 13°; C2-C3-C4-C5 -179°; C3-C4-C5-C6 -90°; O1-C2-N11-C12 11°; C2-N11-C12-C13 79° | 0.137 |

## COP(=O)(CC(N)=O)OC

| conformer | shape | energy above the lowest (eV) |
| --- | --- | --- |
| 1 | C1-O2-P3-O4 -40°; O2-P3-C5-C6 -72°; P3-C5-C6-N7 -53°; C5-C6-N7-H16 18°; O2-P3-O9-C10 73°; hydrogen bond N7-H···O4 2.10 Å | 0.000 |
| 2 | C1-O2-P3-O4 -35°; O2-P3-C5-C6 -178°; P3-C5-C6-N7 43°; C5-C6-N7-H16 -176°; O2-P3-O9-C10 76°; hydrogen bond N7-H···O4 2.05 Å | 0.020 |
| 3 | C1-O2-P3-O4 -34°; O2-P3-C5-C6 -180°; P3-C5-C6-N7 53°; C5-C6-N7-H16 -175°; O2-P3-O9-C10 175°; hydrogen bond N7-H···O4 2.06 Å | 0.059 |
| 4 | C1-O2-P3-O4 40°; O2-P3-C5-C6 -72°; P3-C5-C6-N7 -44°; C5-C6-N7-H16 177°; O2-P3-O9-C10 -50°; hydrogen bond N7-H···O4 2.07 Å | 0.087 |

## NCN[C@H](C(=O)O)c1ccc(Cl)cc1

| conformer | shape | energy above the lowest (eV) |
| --- | --- | --- |
| 1 | H15-N1-C2-N3 82°; N1-C2-N3-C4 56°; C2-N3-C4-C5 -158°; N3-C4-C5-O6 10°; C4-C5-O7-H21 -178° | 0.000 |
| 2 | H15-N1-C2-N3 -71°; N1-C2-N3-C4 -177°; C2-N3-C4-C5 -64°; N3-C4-C5-O6 -29°; C4-C5-O7-H21 177° | 0.043 |
| 3 | H15-N1-C2-N3 -48°; N1-C2-N3-C4 174°; C2-N3-C4-C5 174°; N3-C4-C5-O6 -34°; C4-C5-O7-H21 176° | 0.051 |
| 4 | H15-N1-C2-N3 -71°; N1-C2-N3-C4 75°; C2-N3-C4-C5 -153°; N3-C4-C5-O6 -164°; C4-C5-O7-H21 -5°; hydrogen bond O7-H···N3 1.90 Å | 0.080 |
| 5 | H15-N1-C2-N3 -53°; N1-C2-N3-C4 177°; C2-N3-C4-C5 -72°; N3-C4-C5-O6 -22°; C4-C5-O7-H21 176° | 0.094 |

## NCOC(=O)/C=C/c1ccc(F)cc1

| conformer | shape | energy above the lowest (eV) |
| --- | --- | --- |
| 1 | H15-N1-C2-O3 -65°; N1-C2-O3-C4 72°; C2-O3-C4-O5 -1°; O3-C4-C6-C7 180°; C6-C7-C8-C9 -1° | 0.000 |
| 2 | H15-N1-C2-O3 61°; N1-C2-O3-C4 179°; C2-O3-C4-O5 0°; O3-C4-C6-C7 -180°; C6-C7-C8-C9 -180° | 0.071 |
| 3 | H15-N1-C2-O3 61°; N1-C2-O3-C4 -179°; C2-O3-C4-O5 -1°; O3-C4-C6-C7 0°; C6-C7-C8-C9 179° | 0.099 |

## NCOC(=O)/C=C\c1ccc(F)cc1

| conformer | shape | energy above the lowest (eV) |
| --- | --- | --- |
| 1 | H15-N1-C2-O3 -65°; N1-C2-O3-C4 74°; C2-O3-C4-O5 -2°; O3-C4-C6-C7 -18°; C6-C7-C8-C9 -44° | 0.000 |
| 2 | H15-N1-C2-O3 62°; N1-C2-O3-C4 -179°; C2-O3-C4-O5 0°; O3-C4-C6-C7 180°; C6-C7-C8-C9 -179° | 0.005 |
| 3 | H15-N1-C2-O3 59°; N1-C2-O3-C4 -174°; C2-O3-C4-O5 -7°; O3-C4-C6-C7 -44°; C6-C7-C8-C9 143° | 0.041 |
| 4 | H15-N1-C2-O3 -62°; N1-C2-O3-C4 -170°; C2-O3-C4-O5 -6°; O3-C4-C6-C7 -37°; C6-C7-C8-C9 139° | 0.044 |
| 5 | H15-N1-C2-O3 -61°; N1-C2-O3-C4 179°; C2-O3-C4-O5 -1°; O3-C4-C6-C7 -4°; C6-C7-C8-C9 -91° | 0.094 |

## CC(C)(C)CC(=O)/C=C\CC=O

| conformer | shape | energy above the lowest (eV) |
| --- | --- | --- |
| 1 | C1-C2-C5-C6 -60°; C2-C5-C6-O7 -89°; C5-C6-C8-C9 -167°; C8-C9-C10-C11 64°; C9-C10-C11-O12 9° | 0.000 |
| 2 | C1-C2-C5-C6 59°; C2-C5-C6-O7 -89°; C5-C6-C8-C9 -178°; C8-C9-C10-C11 176°; C9-C10-C11-O12 -1° | 0.000 |
| 3 | C1-C2-C5-C6 179°; C2-C5-C6-O7 4°; C5-C6-C8-C9 170°; C8-C9-C10-C11 -166°; C9-C10-C11-O12 0° | 0.005 |
| 4 | C1-C2-C5-C6 178°; C2-C5-C6-O7 85°; C5-C6-C8-C9 -162°; C8-C9-C10-C11 -85°; C9-C10-C11-O12 -119° | 0.019 |
| 5 | C1-C2-C5-C6 -179°; C2-C5-C6-O7 -3°; C5-C6-C8-C9 -161°; C8-C9-C10-C11 -85°; C9-C10-C11-O12 -120° | 0.022 |